Computed vibrations (isolated molecules, harmonic)

C/N=C(\CC(C)=O)CC(F)F, C7H11F2NO

Vibrational wavenumbers, cm⁻¹: 44, 52, 72, 82, 101, 122, 134, 183, 257, 304, 332, 374, 387, 464, 467, 537, 559, 626, 647, 832, 857, 868, 894, 994, 1014, 1028, 1077, 1101, 1111, 1144, 1161, 1179, 1201, 1248, 1281, 1328, 1351, 1396, 1400, 1427, 1434, 1462, 1471, 1474, 1486, 1500, 1523, 1718, 1778, 3017, 3045, 3050, 3054, 3092, 3103, 3118, 3120, 3139, 3141, 3166
Zero-point energy: 110.8 kcal/mol
Entropy at 298.15 K (vibrations below 60 cm^-1 counted as 60): 466.8 J/(mol K)
Rotational constants (GHz): 1.295, 0.899, 0.612

ONC(F)(F)c1ncc(C(F)F)o1, C5H4F4N2O2

Vibrational wavenumbers, cm⁻¹: 29, 43, 101, 106, 148, 170, 212, 235, 311, 379, 405, 410, 441, 473, 530, 583, 643, 654, 704, 764, 828, 856, 881, 974, 1013, 1050, 1113, 1120, 1138, 1149, 1184, 1239, 1257, 1298, 1384, 1390, 1416, 1454, 1516, 1627, 1655, 3107, 3293, 3521, 3789
Zero-point energy: 66.6 kcal/mol
Entropy at 298.15 K (vibrations below 60 cm^-1 counted as 60): 448.9 J/(mol K)
Rotational constants (GHz): 1.782, 0.419, 0.386

CC(=O)Nc1cc(B(O)O)cc(S(N)(=O)=O)c1, C8H11BN2O5S

Vibrational wavenumbers, cm⁻¹: 24, 30, 35, 44, 64, 93, 102, 110, 154, 205, 239, 254, 266, 287, 298, 324, 380, 416, 426, 445, 458, 494, 512, 528, 543, 551, 566, 570, 603, 620, 649, 682, 716, 719, 831, 878, 905, 922, 926, 949, 968, 988, 1008, 1014, 1041, 1058, 1089, 1138, 1143, 1206, 1258, 1261, 1297, 1341, 1386, 1403, 1409, 1425, 1457, 1469, 1481, 1497, 1574, 1593, 1632, 1645, 1770, 3052, 3125, 3174, 3183, 3201, 3251, 3535, 3630, 3654, 3880, 3885
Zero-point energy: 130.0 kcal/mol
Entropy at 298.15 K (vibrations below 60 cm^-1 counted as 60): 565.9 J/(mol K)
Rotational constants (GHz): 0.480, 0.288, 0.187